## Computed bonds broken and formed (gas phase, 298.15 K, bond dissociation enthalpies in kJ/mol, machine-learned potential, ±2 kJ/mol)

CC(C)CC(=O)C=CCC#N + Cl (hydrogen chloride) -> CC(C)CC(=O)C=CCCl + C#N (hydrogen cyanide): ΔH 55.2 kJ/mol
  broken: C-C in CC(C)CC(=O)C=CCC#N 429.1, Cl-H in Cl (hydrogen chloride) 431.1
  formed: C-Cl in CC(C)CC(=O)C=CCCl 276.7, C-H in C#N (hydrogen cyanide) 528.3

COP(=O)(OC)OCCSC + ClCl (chlorine) -> Cl (hydrogen chloride) + COP(=O)(OC)OC(Cl)CSC: ΔH -131.0 kJ/mol
  broken: H-C in COP(=O)(OC)OCCSC 403.3, Cl-Cl in ClCl (chlorine) 242.0
  formed: H-Cl in Cl (hydrogen chloride) 431.1, C-Cl in COP(=O)(OC)OC(Cl)CSC 345.2

CC(C)(C)COC(=O)COP(=O)(O)O + Cl (hydrogen chloride) -> CC(C)(CCl)COC(=O)COP(=O)(O)O + [H][H] (hydrogen): ΔH 63.7 kJ/mol
  broken: C-H in CC(C)(C)COC(=O)COP(=O)(O)O 427.7, Cl-H in Cl (hydrogen chloride) 431.1
  formed: C-Cl in CC(C)(CCl)COC(=O)COP(=O)(O)O 359.7, H-H in [H][H] (hydrogen) 435.4